## Computed isomers (isolated molecules, 298.15 K, ±0.011 eV)

### C2H6NO3PS

isomer: relative enthalpy (eV)
- C[S@](=O)C[P@@H][N+](=O)[O-]: 0.000
- C[S@](=O)C[P@H][N+](=O)[O-]: 0.033

### C13H19N2P

- C=C[C@H](N/C=C/P(C)C)c1ccc(N)cc1: 0.000
- C=C[C@H](N/C=C\P(C)C)c1ccc(N)cc1: 0.054

### C12H12N6O4

- CN(C)c1nnc(C(=O)[C@H]2[C@H](/C=N\O)[C@@H]2C(=O)O)c(C#N)n1: 0.000
- CN(C)c1nnc(C(=O)[C@H]2[C@H](/C=N/O)[C@H]2C(=O)O)c(C#N)n1: 0.116
- CN(C)c1nnc(C(=O)[C@H]2[C@H](/C=N\O)[C@H]2C(=O)O)c(C#N)n1: 0.139
- CN(C)c1nnc(C(=O)[C@H]2[C@@H](/C=N/O)[C@H]2C(=O)O)c(C#N)n1: 0.177

### C7H13NO3

- CCCC(=O)O/N=C/CCO: 0.000
- CCCC(=O)O/N=C\CCO: 0.072

### C12H20O3

- C=C[C@H](OC/C=C/CC(=O)O)C(C)(C)C: 0.000
- C=C[C@H](OC/C=C\CC(=O)O)C(C)(C)C: 0.055

### C15H25N3O2S

- CCO[C@H](Sc1onnc1[C@@H](CC#N)C(C)(C)C)C(C)C: 0.000
- CCO[C@H](Sc1onnc1[C@H](CC#N)C(C)(C)C)C(C)C: 0.053

### C12H24NO4PS2

- C[C@H]1N[C@H](P(C)C)OC[C@H]1S(=O)(=O)[C@H]1CCSCOC1: 0.000
- C[C@H]1N[C@H](P(C)C)OC[C@H]1S(=O)(=O)[C@@H]1CCSCOC1: 0.054
- C[C@H]1N[C@@H](P(C)C)OC[C@H]1S(=O)(=O)[C@H]1CCSCOC1: 0.090

### C14H14O2

- c1ccc(O[C@H]2CC[C@@H]2c2ccco2)cc1: 0.000
- c1ccc(O[C@H]2CC[C@H]2c2ccco2)cc1: 0.093